Bonds broken and formed (computed, isolated molecules, 298.15 K, bond dissociation enthalpies in kJ/mol, machine-learned potential, ±1.9 kJ/mol):

C#CCCCCC=C + Br → C=CCCCBr + C#CC; broken C-C in C#CCCCCC=C 329.6, Br-H in Br 364.7; formed C-Br in C=CCCCBr 301.4, C-H in C#CC 382.9; ΔH 694.3 - 684.3 = 10.0 kJ/mol

C#CCCCCl + Cl → C#CCCC(Cl)Cl + [H][H]; broken C-H in C#CCCCCl 410.8, Cl-H in Cl 431.1; formed C-Cl in C#CCCC(Cl)Cl 335.7, H-H in [H][H] 435.4; ΔH 841.9 - 771.1 = 70.8 kJ/mol

C#CCCCOC + S → COCCS + C#CC; broken C-C in C#CCCCOC 334.6, S-H in S 380.5; formed C-S in COCCS 317.7, C-H in C#CC 382.9; ΔH 715.1 - 700.6 = 14.5 kJ/mol

C#CCCF + S → FCCS + C#C; broken C-C in C#CCCF 525.1, S-H in S 380.5; formed C-S in FCCS 315.5, C-H in C#C 557.2; ΔH 905.6 - 872.7 = 32.9 kJ/mol